## Computed geometry and vibrations of CN(C)[C@]1(S(=O)(=O)Nc2[nH]nc(P(C)C)c2Cl)CCCN1, C11H21ClN5O2PS (gas phase, Å, at the energy minimum)

Frequencies (harmonic, cm-1): 24, 27, 32, 44, 63, 81, 93, 96, 122, 143, 155, 171, 178, 186, 193, 209, 213, 232, 244, 256, 267, 275, 290, 312, 328, 358, 372, 406, 424, 438, 450, 475, 494, 497, 522, 567, 581, 593, 637, 652, 683, 688, 702, 732, 775, 790, 831, 837, 866, 889, 896, 920, 924, 946, 970, 971, 999, 1013, 1044, 1075, 1112, 1126, 1126, 1134, 1157, 1179, 1182, 1193, 1221, 1235, 1262, 1288, 1298, 1313, 1318, 1330, 1336, 1351, 1356, 1376, 1392, 1403, 1422, 1451, 1459, 1462, 1465, 1473, 1477, 1479, 1484, 1496, 1500, 1509, 1516, 1530, 1533, 1539, 1636, 3008, 3012, 3026, 3035, 3040, 3071, 3078, 3082, 3088, 3096, 3117, 3125, 3128, 3129, 3133, 3141, 3154, 3168, 3586, 3621, 3647
Zero-point energy: 212.8 kcal/mol
Entropy at 298.15 K (vibrations below 60 cm^-1 counted as 60): 671.7 J/(mol K)
Rotational constants (GHz): 0.463, 0.161, 0.154

42
CN(C)[C@]1(S(=O)(=O)Nc2[nH]nc(P(C)C)c2Cl)CCCN1 C11H21ClN5O2PS
C 0.4859 -1.6553 0.8831
H -1.9182 -0.1193 -0.4782
H -1.2498 5.0450 -3.5600
S 1.8016 -0.6079 1.6593
O 2.8159 -0.4188 0.6620
O 2.1221 -1.1106 2.9572
H 2.7866 -2.6474 -0.5337
C -0.7522 -1.7202 1.7791
C 1.5558 -3.7526 1.6529
H -1.9213 -2.9762 0.4816
N 0.0223 -0.8823 -0.2264
H -0.6931 -2.5100 2.5195
C -1.4160 -1.0879 -0.4480
H -0.1599 3.6509 -3.3395
Cl -1.8224 2.2401 1.6722
P -1.4986 4.1524 -1.3432
H 2.4903 1.7200 -0.2870
C 1.8008 -3.1116 -0.6349
H 1.5157 -4.8068 1.3823
N 1.5717 2.0900 -0.1108
H 1.2969 -2.6985 -1.5053
C -0.4339 2.3716 0.6781
H 0.2474 5.2230 -2.6373
H 0.6034 0.9492 2.7774
C -1.8679 -1.9243 0.7532
C 0.7620 1.7321 0.9016
H -1.6112 -1.6017 -1.3900
H 2.5978 -3.4823 1.8515
N 1.1618 0.8960 1.9379
H 0.9977 -3.6070 2.5718
C -0.2738 3.0809 -0.5333
H -0.8872 -0.7690 2.2935
H -2.0734 2.0939 -2.5653
H 1.9353 -4.1760 -0.8190
C -0.5699 4.5442 -2.8713
H -3.3755 3.3050 -2.6207
N 0.9553 2.8818 -1.0145
C -2.6191 2.8408 -1.9882
N 0.9757 -2.9780 0.5588
H -3.1270 2.3552 -1.1556
H -2.8378 -1.6136 1.1340
H 0.6064 -0.9151 -1.0444